**Conformers (computed, isolated molecules, atoms numbered as in the SMILES, hydrogens last, ±0.1 kcal/mol)**

C[C@H](O)O[C@@H]1CCN[C@H](CCc2nn(Cc3nnno3)cc2Cl)S1:

| conformer | shape | relative energy (kcal/mol) |
| --- | --- | --- |
| 1 | C1-C2-O3-H29 -52°; C1-C2-O4-C5 -171°; C2-O4-C5-C6 -167°; N8-C9-C10-C11 66°; C9-C10-C11-C12 -179° | 0.00 |
| 2 | C1-C2-O3-H29 -67°; C1-C2-O4-C5 -147°; C2-O4-C5-C6 -49°; N8-C9-C10-C11 -57°; C9-C10-C11-C12 85°; hydrogen bond O3-H···N13 1.92 Å; hydrogen bond N8-H···N13 2.30 Å | 0.28 |
| 3 | C1-C2-O3-H29 -52°; C1-C2-O4-C5 -170°; C2-O4-C5-C6 -165°; N8-C9-C10-C11 62°; C9-C10-C11-C12 -177°; hydrogen bond N8-H···O4 2.30 Å | 0.53 |
| 4 | C1-C2-O3-H29 -53°; C1-C2-O4-C5 -171°; C2-O4-C5-C6 -166°; N8-C9-C10-C11 179°; C9-C10-C11-C12 -176° | 0.73 |
| 5 | C1-C2-O3-H29 -64°; C1-C2-O4-C5 42°; C2-O4-C5-C6 -173°; N8-C9-C10-C11 61°; C9-C10-C11-C12 65°; O4 on C5 axial; C10 on C9 axial | 1.81 |

C[C@H](O)O[C@@H]1CCN[C@@H](CCc2nn(Cc3nnno3)cc2Cl)S1:

| conformer | shape | relative energy (kcal/mol) |
| --- | --- | --- |
| 1 | C1-C2-O3-H29 -54°; C1-C2-O4-C5 -168°; C2-O4-C5-C6 -167°; N8-C9-C10-C11 -72°; C9-C10-C11-C12 -68°; O4 on C5 axial; C10 on C9 equatorial | 0.00 |
| 2 | C1-C2-O3-H29 -52°; C1-C2-O4-C5 -170°; C2-O4-C5-C6 -163°; N8-C9-C10-C11 62°; C9-C10-C11-C12 -180°; O4 on C5 axial; C10 on C9 equatorial | 1.14 |
| 3 | C1-C2-O3-H29 -174°; C1-C2-O4-C5 -114°; C2-O4-C5-C6 -169°; N8-C9-C10-C11 -173°; C9-C10-C11-C12 175°; O4 on C5 axial; C10 on C9 equatorial | 4.29 |
| 4 | C1-C2-O3-H29 -53°; C1-C2-O4-C5 -170°; C2-O4-C5-C6 -164°; N8-C9-C10-C11 -171°; C9-C10-C11-C12 -175° | 5.05 |
| 5 | C1-C2-O3-H29 -52°; C1-C2-O4-C5 -170°; C2-O4-C5-C6 -165°; N8-C9-C10-C11 -175°; C9-C10-C11-C12 63° | 5.11 |

C[C@H](O)ONc1nncnc1CC#N:

| conformer | shape | relative energy (kcal/mol) |
| --- | --- | --- |
| 1 | C1-C2-O3-H19 -43°; C1-C2-O4-N5 -168°; C2-O4-N5-C6 -76°; O4-N5-C6-N7 137°; N10-C11-C12-C13 -92°; hydrogen bond O3-H···N14 2.28 Å | 0.00 |
| 2 | C1-C2-O3-H19 172°; C1-C2-O4-N5 180°; C2-O4-N5-C6 -148°; O4-N5-C6-N7 -134°; N10-C11-C12-C13 -17° | 1.92 |
| 3 | C1-C2-O3-H19 -75°; C1-C2-O4-N5 -177°; C2-O4-N5-C6 -104°; O4-N5-C6-N7 19°; N10-C11-C12-C13 -122°; hydrogen bond O3-H···N7 2.20 Å | 2.00 |
| 4 | C1-C2-O3-H19 -49°; C1-C2-O4-N5 68°; C2-O4-N5-C6 144°; O4-N5-C6-N7 136°; N10-C11-C12-C13 -96° | 2.68 |
| 5 | C1-C2-O3-H19 -54°; C1-C2-O4-N5 180°; C2-O4-N5-C6 -156°; O4-N5-C6-N7 -151°; N10-C11-C12-C13 -117°; hydrogen bond O3-H···N14 2.09 Å | 2.79 |

C[C@H](O)[P@](C)c1ccccc1:

| conformer | shape | relative energy (kcal/mol) |
| --- | --- | --- |
| 1 | C1-C2-O3-H16 -66°; C1-C2-P4-C5 179°; C2-P4-C6-C7 -96° | 0.00 |
| 2 | C1-C2-O3-H16 179°; C1-C2-P4-C5 -75°; C2-P4-C6-C7 -96° | 1.20 |
| 3 | C1-C2-O3-H16 -177°; C1-C2-P4-C5 42°; C2-P4-C6-C7 -73° | 1.79 |
| 4 | C1-C2-O3-H16 47°; C1-C2-P4-C5 168°; C2-P4-C6-C7 64° | 1.91 |
| 5 | C1-C2-O3-H16 51°; C1-C2-P4-C5 49°; C2-P4-C6-C7 -73° | 3.54 |

C[C@H](O)[P@](C)c1nncc(C(F)(F)F)c1F:

| conformer | shape | relative energy (kcal/mol) |
| --- | --- | --- |
| 1 | C1-C2-O3-H21 171°; C1-C2-P4-C5 -73°; C2-P4-C6-N7 -18°; C9-C10-C11-F12 120°; hydrogen bond O3-H···N7 2.03 Å | 0.00 |
| 2 | C1-C2-O3-H21 -62°; C1-C2-P4-C5 -180°; C2-P4-C6-N7 -5°; C9-C10-C11-F12 1°; hydrogen bond O3-H···N7 2.03 Å | 0.16 |

C[C@H](O)c1cc(C(C)(C)C)cc2c1[C@H]1[C@@H](N(C)C)CC[C@H]21:

| conformer | shape | relative energy (kcal/mol) |
| --- | --- | --- |
| 1 | C1-C2-O3-H26 -173°; C1-C2-C4-C5 70°; C5-C6-C7-C8 180°; C14-C15-N16-C17 -57° | 0.00 |
| 2 | C1-C2-O3-H26 -173°; C1-C2-C4-C5 -144°; C5-C6-C7-C8 0°; C14-C15-N16-C17 -61° | 0.12 |
| 3 | C1-C2-O3-H26 -62°; C1-C2-C4-C5 -116°; C5-C6-C7-C8 -61°; C14-C15-N16-C17 56°; hydrogen bond O3-H···N16 2.23 Å | 0.54 |
| 4 | C1-C2-O3-H26 60°; C1-C2-C4-C5 -27°; C5-C6-C7-C8 -60°; C14-C15-N16-C17 -179° | 1.93 |
| 5 | C1-C2-O3-H26 -68°; C1-C2-C4-C5 -171°; C5-C6-C7-C8 -62°; C14-C15-N16-C17 51° | 3.18 |